Tautomeric equilibria (computed, gas phase, 298.15 K, ±0.4 kcal/mol)

tautomer A	tautomer B	ΔH (A to B) (kcal/mol)	ΔG (A to B) (kcal/mol)	B at equilibrium (%)
CC#CC(C)=C(O)O	CC#CC(C)C(=O)O	-15.9	-15.6	>99